Conformers (calculated, gas phase, atoms numbered as in the SMILES, hydrogens last, machine-learned potential, ±0.004 eV)

C=CC(C=C)N/C=C\C#N

conformer	shape	energy above the lowest (eV)
1	C1-C2-C3-C4 -120°; C2-C3-C4-C5 12°; C2-C3-N6-C7 76°; C3-N6-C7-C8 -161°	0.000
2	C1-C2-C3-C4 -122°; C2-C3-C4-C5 10°; C2-C3-N6-C7 -75°; C3-N6-C7-C8 162°	0.014
3	C1-C2-C3-C4 120°; C2-C3-C4-C5 -120°; C2-C3-N6-C7 54°; C3-N6-C7-C8 160°	0.015
4	C1-C2-C3-C4 10°; C2-C3-C4-C5 -118°; C2-C3-N6-C7 164°; C3-N6-C7-C8 159°	0.026

C=C[C@H](O)N/C=C/CC(=O)O

conformer	shape	energy above the lowest (eV)
1	C1-C2-C3-O4 1°; C2-C3-O4-H16 -172°; C2-C3-N5-C6 -169°; C3-N5-C6-C7 -137°; C6-C7-C8-C9 -124°	0.000
2	C1-C2-C3-O4 144°; C2-C3-O4-H16 -177°; C2-C3-N5-C6 -169°; C3-N5-C6-C7 -138°; C6-C7-C8-C9 -128°	0.012
3	C1-C2-C3-O4 -16°; C2-C3-O4-H16 -69°; C2-C3-N5-C6 72°; C3-N5-C6-C7 -23°; C6-C7-C8-C9 -119°	0.028
4	C1-C2-C3-O4 -135°; C2-C3-O4-H16 -173°; C2-C3-N5-C6 -76°; C3-N5-C6-C7 -17°; C6-C7-C8-C9 -132°	0.056

C=C[C@H](O)N/C=C\CC(=O)O

conformer	shape	energy above the lowest (eV)
1	C1-C2-C3-O4 -7°; C2-C3-O4-H16 -64°; C2-C3-N5-C6 -171°; C3-N5-C6-C7 -164°; C6-C7-C8-C9 72°; hydrogen bond N5-H···O10 2.13 Å	0.000
2	C1-C2-C3-O4 -1°; C2-C3-O4-H16 -171°; C2-C3-N5-C6 51°; C3-N5-C6-C7 -167°; C6-C7-C8-C9 71°; hydrogen bond N5-H···O10 2.09 Å	0.049
3	C1-C2-C3-O4 143°; C2-C3-O4-H16 -178°; C2-C3-N5-C6 -160°; C3-N5-C6-C7 -167°; C6-C7-C8-C9 72°; hydrogen bond N5-H···O10 2.13 Å	0.053
4	C1-C2-C3-O4 -5°; C2-C3-O4-H16 156°; C2-C3-N5-C6 177°; C3-N5-C6-C7 51°; C6-C7-C8-C9 -95°; hydrogen bond O4-H···O10 1.96 Å	0.063
5	C1-C2-C3-O4 1°; C2-C3-O4-H16 -178°; C2-C3-N5-C6 -169°; C3-N5-C6-C7 -143°; C6-C7-C8-C9 161°	0.097